# Geometry (computed, isolated molecules, Å, at the energy minimum)

23
C11H7F3O2
F -4.42 -0.03 0.58
F -4.05 1.68 1.84
O -1.71 3.03 1.08
O -0.27 1.51 0.31
C 1.07 -0.35 -0.47
F -3.64 -0.31 2.56
C 1.23 -1.71 -0.71
C -0.18 0.14 0.09
H 2.53 -3.25 -1.44
C -1.34 -0.45 0.48
H -2.59 3.11 1.44
C 3.30 0.04 -1.30
C 2.42 -2.19 -1.25
C -1.48 1.75 0.82
C 2.11 0.53 -0.77
H 4.38 -1.69 -1.97
C 3.46 -1.32 -1.55
H 4.10 0.73 -1.53
H -1.57 -1.50 0.43
C -2.20 0.60 0.95
C -3.57 0.47 1.48
H 1.99 1.59 -0.58
H 0.43 -2.40 -0.49

Structure: Oc1oc(-c2ccccc2)cc1C(F)(F)F

18
C7H8O2S
H -1.83 0.66 1.50
S 2.56 -3.15 -0.82
O 1.80 -1.26 0.93
C 0.98 -0.21 1.03
H -0.29 2.02 -0.82
C -1.77 1.35 0.67
C 1.68 -1.72 -0.37
O 0.98 0.38 2.23
H -2.35 -0.26 -0.74
C 0.78 -0.96 -1.04
H 3.76 -2.58 -1.00
C 0.30 0.04 -0.13
H 0.36 1.11 2.19
C -2.09 0.78 -0.69
H -2.07 2.36 0.88
H -2.61 1.42 -1.39
C -0.67 1.13 -0.35
H 0.49 -1.10 -2.07

Structure: Oc1oc(S)cc1C1CC1

17
C8H5BrN2O
C 0.62 -0.57 0.70
C -0.29 0.25 -0.09
Br 3.46 -3.07 1.95
H 2.00 -1.69 -0.60
C 2.08 -1.87 1.63
C -2.08 1.82 -0.29
C 1.63 -1.42 0.37
H 0.51 -0.35 -2.01
H -1.35 1.09 1.59
C -1.10 1.05 -2.20
N 1.42 -1.36 2.63
C -1.25 1.05 0.51
O 0.48 -0.52 2.04
N -2.02 1.83 -1.63
H -1.06 1.07 -3.28
H -2.84 2.45 0.15
C -0.22 0.25 -1.49

Structure: Brc1cc(-c2ccncc2)on1

13
C5H4BrNO2
C 0.96 1.90 -0.59
H 0.56 -0.62 1.78
N -1.97 -1.66 -0.09
O -1.21 -0.85 -0.95
C 0.75 0.52 -1.02
H 0.88 0.27 -2.07
H 1.26 2.64 -1.32
H 0.42 2.26 0.28
C -0.16 -0.37 -0.27
C -1.32 -1.62 1.05
C -0.15 -0.81 1.00
Br -1.96 -2.57 2.51
O 1.93 0.89 -0.32

Structure: Brc1cc([C@H]2CO2)on1

24
C13H8N2O
H 1.32 1.15 -0.62
C 1.33 0.71 3.22
C 0.40 0.03 2.45
C 3.22 2.26 3.40
C -1.80 -1.35 -1.39
H -2.45 -2.89 -2.69
C 1.32 1.03 0.45
H -3.60 -1.58 -2.49
C -0.59 -0.54 0.24
H 2.97 2.36 0.75
H -0.32 -0.62 2.91
C -2.02 -1.16 -3.82
C -0.78 -0.49 -1.17
C 2.25 1.71 1.22
O -2.21 -1.89 -0.23
N -1.44 -1.37 0.81
N 4.00 2.83 4.04
C -2.53 -1.80 -2.61
C -1.59 -0.63 -4.80
C 2.26 1.55 2.60
H 1.34 0.59 4.29
H -0.26 0.08 -1.91
H -1.21 -0.17 -5.68
C 0.39 0.18 1.06

Structure: C#CCc1cc(-c2ccc(C#N)cc2)no1

23
C12H9NO
C -1.18 2.39 0.34
H -4.29 2.29 1.69
H -0.42 3.09 0.02
O 2.21 0.59 -1.41
C -0.94 1.02 0.21
N 1.10 1.35 -1.03
C 2.72 -4.03 -0.24
H -1.74 -0.95 0.51
C 0.32 0.54 -0.36
C 2.92 -2.94 -0.71
C 2.05 -0.66 -0.95
H -3.87 -0.14 1.46
C -2.38 2.84 0.87
C 0.88 -0.77 -0.28
C -1.92 0.12 0.62
C -3.12 0.57 1.15
H 0.50 -1.64 0.22
H -2.56 3.90 0.97
C -3.35 1.93 1.27
H 2.55 -4.99 0.17
H 3.27 -1.68 -2.35
C 3.16 -1.61 -1.27
H 4.09 -1.21 -0.88

Structure: C#CCc1cc(-c2ccccc2)no1